**Conformers of COP(=O)(OC)[C@H](C)CCF (computed, isolated molecules, atoms numbered as in the SMILES, hydrogens last, machine-learned potential, ±0.004 eV)**

conformer,shape,energy above the lowest (eV)
1,C1-O2-P3-O4 -42°; O2-P3-O5-C6 78°; O2-P3-C7-C8 -173°; P3-C7-C9-C10 -62°; C7-C9-C10-F11 -54°,0.000
2,C1-O2-P3-O4 48°; O2-P3-O5-C6 142°; O2-P3-C7-C8 178°; P3-C7-C9-C10 -178°; C7-C9-C10-F11 57°,0.038
3,C1-O2-P3-O4 29°; O2-P3-O5-C6 -77°; O2-P3-C7-C8 -52°; P3-C7-C9-C10 -67°; C7-C9-C10-F11 -171°,0.038
4,C1-O2-P3-O4 -33°; O2-P3-O5-C6 78°; O2-P3-C7-C8 -169°; P3-C7-C9-C10 -59°; C7-C9-C10-F11 -170°,0.059
5,C1-O2-P3-O4 -19°; O2-P3-O5-C6 75°; O2-P3-C7-C8 -60°; P3-C7-C9-C10 -160°; C7-C9-C10-F11 -67°,0.059